Geometry and vibrations (calculated, gas phase, Å, at the energy minimum):

**C1CO[C@H]2SCN[C@H]2C1, C6H11NOS**

20
C1CO[C@H]2SCN[C@H]2C1
C 1.69 0.11 0.76
C 1.08 1.42 0.25
O -0.19 1.65 0.85
C -1.16 0.73 0.42
S -1.84 1.12 -1.23
C -1.43 -0.55 -1.88
N -0.36 -1.09 -1.07
C -0.64 -0.73 0.32
C 0.60 -0.87 1.19
H 2.31 -0.33 -0.03
H 2.36 0.30 1.60
H 1.69 2.28 0.52
H 0.97 1.42 -0.83
H -1.96 0.80 1.15
H -1.14 -0.48 -2.92
H -2.31 -1.19 -1.79
H 0.51 -0.66 -1.36
H -1.43 -1.39 0.66
H 0.30 -0.65 2.22
H 0.96 -1.90 1.17

Frequencies (harmonic, cm-1): 110, 161, 210, 275, 334, 377, 434, 503, 530, 608, 698, 723, 787, 800, 818, 850, 883, 919, 937, 1010, 1038, 1061, 1086, 1109, 1129, 1148, 1198, 1228, 1262, 1271, 1293, 1306, 1340, 1354, 1370, 1380, 1391, 1411, 1485, 1493, 1504, 1512, 1525, 3013, 3046, 3050, 3067, 3073, 3094, 3111, 3115, 3124, 3144, 3523
Zero-point energy: 455.9 kJ/mol
Entropy at 298.15 K (vibrations below 60 cm^-1 counted as 60): 362.5 J/(mol K)
Rotational constants (GHz): 2.363, 1.355, 1.074

**CC(=O)N1CC[C@H](C)C1, C7H13NO**

22
CC(=O)N1CC[C@H](C)C1
C 0.52 -2.71 -1.18
C 0.83 -2.08 0.16
O 1.40 -2.68 1.06
N 0.46 -0.78 0.30
C 0.68 -0.07 1.56
C -0.17 1.18 1.39
C -0.13 1.45 -0.11
C -1.21 2.39 -0.62
C -0.22 0.04 -0.70
H -0.53 -2.58 -1.44
H 0.76 -3.77 -1.11
H 1.12 -2.26 -1.96
H 0.39 -0.70 2.40
H 1.74 0.17 1.67
H -1.20 0.97 1.69
H 0.19 2.02 1.98
H 0.86 1.85 -0.36
H -1.16 2.51 -1.70
H -2.20 2.00 -0.37
H -1.11 3.37 -0.17
H -1.27 -0.26 -0.80
H 0.25 -0.04 -1.67

Frequencies (harmonic, cm-1): 52, 116, 137, 174, 180, 208, 238, 317, 370, 428, 503, 578, 598, 626, 787, 851, 891, 942, 960, 974, 976, 1014, 1057, 1083, 1119, 1162, 1180, 1199, 1234, 1260, 1285, 1312, 1334, 1362, 1374, 1390, 1406, 1420, 1465, 1485, 1495, 1498, 1505, 1508, 1524, 1535, 1722, 2996, 3030, 3033, 3040, 3046, 3048, 3085, 3107, 3111, 3115, 3117, 3119, 3172
Zero-point energy: 513.5 kJ/mol
Entropy at 298.15 K (vibrations below 60 cm^-1 counted as 60): 399.9 J/(mol K)
Rotational constants (GHz): 3.415, 1.053, 0.839

**CC/C=C/C=C/C=C\CCO, C10H16O**

27
CC/C=C/C=C/C=C\CCO
C -4.93 1.38 0.49
C -3.71 1.21 1.40
C -2.43 1.50 0.68
C -1.46 0.60 0.47
C -0.24 0.90 -0.25
C 0.74 0.01 -0.48
C 1.95 0.34 -1.20
C 2.96 -0.51 -1.51
C 3.04 -1.95 -1.12
C 3.90 -2.14 0.13
O 3.32 -1.52 1.26
H -4.96 2.39 0.07
H -5.86 1.21 1.03
H -4.89 0.68 -0.34
H -3.81 1.88 2.25
H -3.68 0.19 1.80
H -2.31 2.50 0.29
H -1.57 -0.41 0.85
H -0.12 1.92 -0.62
H 0.62 -1.00 -0.10
H 2.04 1.37 -1.53
H 3.81 -0.11 -2.04
H 3.49 -2.52 -1.94
H 2.05 -2.37 -0.93
H 4.91 -1.75 -0.05
H 3.98 -3.20 0.37
H 3.15 -0.60 1.03

Frequencies (harmonic, cm-1): 31, 38, 70, 83, 106, 139, 180, 215, 223, 259, 292, 313, 391, 397, 426, 474, 510, 551, 632, 763, 789, 833, 857, 891, 904, 919, 954, 993, 1004, 1024, 1034, 1062, 1092, 1094, 1134, 1146, 1188, 1207, 1227, 1252, 1277, 1293, 1322, 1331, 1335, 1348, 1370, 1382, 1413, 1425, 1448, 1490, 1491, 1506, 1513, 1519, 1634, 1684, 1697, 3006, 3029, 3038, 3047, 3076, 3101, 3108, 3115, 3121, 3128, 3136, 3142, 3145, 3162, 3171, 3797
Zero-point energy: 625.0 kJ/mol
Entropy at 298.15 K (vibrations below 60 cm^-1 counted as 60): 476.7 J/(mol K)
Rotational constants (GHz): 2.816, 0.305, 0.290